Pair of linked rings of single atoms of C, C24, computed

Start (Å):
C 3.08 -0.03 0.00
C 2.55 1.41 -0.15
C 1.41 2.42 -0.04
C 0.06 2.96 0.00
C -1.50 2.73 0.02
C -2.50 1.52 -0.02
C -2.85 -0.03 0.08
C -2.46 -1.48 -0.01
C -1.50 -2.66 -0.15
C -0.03 -2.85 0.10
C 1.40 -2.55 -0.02
C 2.54 -1.50 0.04
C 6.22 -0.03 0.03
C 5.72 0.08 1.38
C 4.40 -0.01 2.58
C 3.20 0.06 2.91
C 1.56 -0.04 2.73
C 0.55 0.05 1.46
C 0.15 -0.07 0.07
C 0.34 0.06 -1.45
C 1.53 -0.04 -2.66
C 3.10 0.04 -3.12
C 4.63 -0.12 -2.34
C 5.66 0.10 -1.60

Relaxed: 2 C12
Energy released: 751 kcal/mol, ±2%

Heated to 2200 K, 1.5 ps at each temperature: C24